Torsional profiles (computed, isolated molecules, the rest relaxed at each angle, atoms numbered as in the SMILES, hydrogens last, from a machine-learned potential, ±0.004 eV)

CC(C)[C@@H]1C=CCC1

C1-C2-C4-C5 angle (degrees),relative energy (eV)
-150,0.111
-120,0.187
-90,0.063
-60,0.056
-30,0.192
0,0.299
30,0.117
60,0.028
90,0.135
120,0.227
150,0.084
180,0.000

CC#C/C=C/c1ccco1

C4-C5-C6-C7 angle (degrees),relative energy (eV)
-150,0.059
-120,0.212
-90,0.282
-60,0.177
-30,0.085
0,0.059
30,0.085
60,0.177
90,0.282
120,0.212
150,0.059
180,0.000

NC(=O)[C@@H]1CO1

N1-C2-C4-C5 angle (degrees),relative energy (eV)
-150,0.167
-120,0.207
-90,0.286
-60,0.323
-30,0.304
0,0.231
30,0.071
60,0.000
90,0.056
120,0.165
150,0.212
180,0.183